## Calculated vibrations (isolated molecules, harmonic)

### O=C1OC[C@H](c2cccs2)[C@@H]1C1CCC1, C12H14O2S

Vibrational wavenumbers, cm⁻¹: 36, 60, 68, 79, 120, 136, 166, 218, 232, 284, 319, 348, 407, 516, 528, 563, 577, 627, 668, 682, 709, 727, 761, 783, 800, 827, 857, 869, 896, 917, 923, 937, 954, 958, 974, 1005, 1054, 1061, 1076, 1093, 1098, 1114, 1140, 1173, 1203, 1207, 1222, 1237, 1251, 1258, 1261, 1270, 1278, 1288, 1298, 1316, 1377, 1394, 1404, 1416, 1479, 1483, 1491, 1518, 1524, 1573, 1847, 3003, 3044, 3056, 3058, 3068, 3070, 3087, 3115, 3128, 3142, 3144, 3207, 3225, 3256
Zero-point energy: 149.4 kcal/mol
Entropy at 298.15 K (vibrations below 60 cm^-1 counted as 60): 483.7 J/(mol K)
Rotational constants (GHz): 0.698, 0.501, 0.360

### C(=N/c1ccc[nH]1)/[C@H]1SCCC[C@H]2CCN[C@H]21, C13H19N3S

Vibrational wavenumbers, cm⁻¹: 39, 73, 94, 102, 124, 140, 173, 221, 225, 246, 265, 283, 317, 329, 381, 383, 482, 513, 565, 588, 615, 649, 673, 693, 698, 722, 728, 761, 792, 806, 810, 825, 870, 876, 887, 892, 899, 934, 940, 944, 971, 979, 988, 1019, 1044, 1047, 1074, 1098, 1108, 1117, 1128, 1160, 1168, 1197, 1212, 1218, 1249, 1266, 1269, 1276, 1291, 1307, 1309, 1320, 1336, 1346, 1373, 1375, 1382, 1390, 1408, 1427, 1451, 1457, 1480, 1482, 1491, 1497, 1500, 1505, 1529, 1606, 1655, 3004, 3025, 3042, 3058, 3065, 3066, 3075, 3081, 3089, 3093, 3099, 3116, 3118, 3124, 3247, 3260, 3271, 3318, 3537
Zero-point energy: 195.5 kcal/mol
Entropy at 298.15 K (vibrations below 60 cm^-1 counted as 60): 506.0 J/(mol K)
Rotational constants (GHz): 0.810, 0.298, 0.256

### C(=N/c1ccc[nH]1)/[C@H]1SCCC[C@@H]2CCN[C@H]21, C13H19N3S

Vibrational wavenumbers, cm⁻¹: 35, 61, 88, 109, 128, 152, 180, 212, 229, 245, 282, 305, 329, 348, 390, 395, 466, 483, 566, 580, 609, 622, 657, 670, 682, 700, 717, 789, 802, 823, 843, 865, 870, 882, 888, 894, 903, 921, 951, 954, 970, 976, 993, 1017, 1043, 1049, 1068, 1107, 1113, 1120, 1137, 1146, 1159, 1163, 1207, 1224, 1238, 1253, 1263, 1268, 1298, 1302, 1310, 1324, 1339, 1347, 1363, 1384, 1387, 1394, 1405, 1422, 1454, 1458, 1472, 1481, 1482, 1494, 1498, 1498, 1514, 1604, 1657, 3006, 3026, 3027, 3046, 3049, 3055, 3059, 3064, 3078, 3092, 3100, 3104, 3112, 3120, 3247, 3260, 3271, 3350, 3512
Zero-point energy: 195.3 kcal/mol
Entropy at 298.15 K (vibrations below 60 cm^-1 counted as 60): 505.9 J/(mol K)
Rotational constants (GHz): 0.784, 0.290, 0.242

### NC[C@H]1COC(=O)[C@H]1Cc1ccccc1, C12H15NO2

Vibrational wavenumbers, cm⁻¹: 20, 48, 68, 91, 131, 164, 180, 206, 242, 246, 295, 348, 411, 427, 462, 486, 538, 601, 618, 630, 710, 715, 736, 752, 810, 822, 860, 863, 892, 928, 928, 967, 983, 989, 1006, 1019, 1033, 1051, 1071, 1093, 1104, 1109, 1141, 1173, 1180, 1194, 1202, 1228, 1232, 1252, 1266, 1299, 1330, 1339, 1351, 1361, 1376, 1396, 1406, 1436, 1486, 1496, 1518, 1532, 1535, 1632, 1655, 1662, 1840, 3022, 3024, 3054, 3056, 3063, 3078, 3098, 3155, 3168, 3169, 3186, 3195, 3208, 3505, 3593
Zero-point energy: 159.7 kcal/mol
Entropy at 298.15 K (vibrations below 60 cm^-1 counted as 60): 484.1 J/(mol K)
Rotational constants (GHz): 1.019, 0.377, 0.322

### NC[C@H]1COC(=O)[C@@H]1Cc1ccccc1, C12H15NO2

Vibrational wavenumbers, cm⁻¹: 28, 53, 61, 101, 105, 163, 185, 206, 219, 256, 349, 359, 374, 413, 479, 480, 529, 582, 620, 628, 672, 714, 724, 774, 791, 830, 842, 866, 911, 933, 940, 978, 993, 1010, 1018, 1032, 1041, 1053, 1065, 1093, 1104, 1138, 1146, 1162, 1174, 1196, 1202, 1219, 1238, 1242, 1293, 1311, 1316, 1337, 1364, 1369, 1375, 1390, 1413, 1442, 1487, 1490, 1516, 1528, 1534, 1631, 1654, 1662, 1837, 2985, 3004, 3034, 3051, 3052, 3062, 3100, 3159, 3159, 3181, 3189, 3197, 3207, 3502, 3590
Zero-point energy: 159.7 kcal/mol
Entropy at 298.15 K (vibrations below 60 cm^-1 counted as 60): 485.2 J/(mol K)
Rotational constants (GHz): 0.807, 0.485, 0.365

### Clc1ncn(CC2CC2)c1/N=C/C1CCC1, C12H16ClN3

Vibrational wavenumbers, cm⁻¹: 10, 33, 46, 53, 64, 84, 112, 154, 185, 217, 255, 287, 294, 300, 354, 409, 414, 445, 489, 575, 641, 668, 701, 740, 772, 784, 786, 815, 817, 831, 855, 914, 915, 923, 943, 962, 982, 991, 1016, 1031, 1047, 1052, 1078, 1105, 1143, 1157, 1201, 1205, 1206, 1208, 1223, 1242, 1252, 1259, 1261, 1269, 1278, 1285, 1295, 1340, 1368, 1379, 1419, 1433, 1450, 1474, 1479, 1482, 1492, 1516, 1520, 1530, 1548, 1682, 3058, 3061, 3062, 3073, 3082, 3092, 3122, 3122, 3126, 3139, 3143, 3148, 3183, 3231, 3244, 3253
Zero-point energy: 167.1 kcal/mol
Entropy at 298.15 K (vibrations below 60 cm^-1 counted as 60): 534.1 J/(mol K)
Rotational constants (GHz): 0.542, 0.304, 0.210